**Calculated reaction enthalpies from bond strengths (isolated molecules, 298.15 K, bond dissociation enthalpies in kcal/mol, machine-learned potential, ±0.5 kcal/mol)**

CC(=O)OC1CCN(CO)C1 + hydrogen, [H][H] -> acetic acid, CC(=O)O + OCN1CCCC1; broken O-C in CC(=O)OC1CCN(CO)C1 88.5, H-H in hydrogen, [H][H] 104.1; formed O-H in acetic acid, CC(=O)O 109.3, C-H in OCN1CCCC1 97.5; ΔH 192.6 - 206.8 = -14.2 kcal/mol

CCCC=CCSC + hydrogen peroxide, OO -> CSCC=CCC(C)O + water, O; broken C-H in CCCC=CCSC 98.9, O-O in hydrogen peroxide, OO 50.1; formed C-O in CSCC=CCC(C)O 95.9, H-O in water, O 118.6; ΔH 149.0 - 214.5 = -65.5 kcal/mol